**Conformers (calculated, isolated molecules, atoms numbered as in the SMILES, hydrogens last, machine-learned potential, ±0.1 kcal/mol)**

**C[Si](C)(C/C=N\O)[C@H]1CC[C@H]2C[C@H](S(C)(=O)=O)[C@@H]21**

conformer: shape | ΔE (kcal/mol)
1: C1-Si2-C4-C5 172°; Si2-C4-C5-N6 106°; C5-N6-O7-H28 174°; C1-Si2-C8-C9 59°; C12-C13-S14-C15 76° | 0.00
2: C1-Si2-C4-C5 -50°; Si2-C4-C5-N6 -106°; C5-N6-O7-H28 -176°; C1-Si2-C8-C9 51°; C12-C13-S14-C15 74° | 0.44
3: C1-Si2-C4-C5 -57°; Si2-C4-C5-N6 92°; C5-N6-O7-H28 178°; C1-Si2-C8-C9 -60°; C12-C13-S14-C15 75° | 1.00
4: C1-Si2-C4-C5 59°; Si2-C4-C5-N6 -91°; C5-N6-O7-H28 -177°; C1-Si2-C8-C9 -48°; C12-C13-S14-C15 77° | 1.13
5: C1-Si2-C4-C5 -69°; Si2-C4-C5-N6 -91°; C5-N6-O7-H28 -178°; C1-Si2-C8-C9 178°; C12-C13-S14-C15 -175° | 1.50

**C[Si](C)(C/C=N/O)CC(=O)c1ncsc1CN**

1: C1-Si2-C4-C5 -32°; Si2-C4-C5-N6 -100°; C5-N6-O7-H27 -172°; C1-Si2-C8-C9 89°; Si2-C8-C9-O10 96°; hydrogen bond O7-H···N17 1.91 Å | 0.00
2: C1-Si2-C4-C5 -179°; Si2-C4-C5-N6 -103°; C5-N6-O7-H27 178°; C1-Si2-C8-C9 41°; Si2-C8-C9-O10 -88°; hydrogen bond N17-H···O10 2.23 Å | 2.85
3: C1-Si2-C4-C5 -71°; Si2-C4-C5-N6 101°; C5-N6-O7-H27 -178°; C1-Si2-C8-C9 175°; Si2-C8-C9-O10 87°; hydrogen bond N17-H···O10 2.25 Å | 3.28
4: C1-Si2-C4-C5 -70°; Si2-C4-C5-N6 104°; C5-N6-O7-H27 -178°; C1-Si2-C8-C9 123°; Si2-C8-C9-O10 -97°; hydrogen bond N17-H···O10 2.24 Å | 3.76
5: C1-Si2-C4-C5 66°; Si2-C4-C5-N6 -101°; C5-N6-O7-H27 178°; C1-Si2-C8-C9 58°; Si2-C8-C9-O10 89°; hydrogen bond N17-H···O10 2.29 Å | 4.09

**C[Si](C)(C/C=N/O)c1[nH]ncc1CCO**

1: C1-Si2-C4-C5 -65°; Si2-C4-C5-N6 -88°; C5-N6-O7-H25 -179°; C1-Si2-C8-N9 15°; C11-C12-C13-C14 79°; hydrogen bond O15-H···N6 2.04 Å | 0.00
2: C1-Si2-C4-C5 -160°; Si2-C4-C5-N6 -88°; C5-N6-O7-H25 177°; C1-Si2-C8-N9 -147°; C11-C12-C13-C14 -90°; hydrogen bond N9-H···N6 2.06 Å | 0.20
3: C1-Si2-C4-C5 53°; Si2-C4-C5-N6 96°; C5-N6-O7-H25 -179°; C1-Si2-C8-N9 -113°; C11-C12-C13-C14 -70°; hydrogen bond N9-H···N6 2.11 Å | 0.62
4: C1-Si2-C4-C5 49°; Si2-C4-C5-N6 93°; C5-N6-O7-H25 -180°; C1-Si2-C8-N9 -108°; C11-C12-C13-C14 -75°; hydrogen bond N9-H···N6 2.12 Å | 2.82
5: C1-Si2-C4-C5 -66°; Si2-C4-C5-N6 3°; C5-N6-O7-H25 179°; C1-Si2-C8-N9 -4°; C11-C12-C13-C14 -70° | 3.08

**C[Si](C)(C/C=N\O)c1[nH]ncc1CCO**

1: C1-Si2-C4-C5 -62°; Si2-C4-C5-N6 -87°; C5-N6-O7-H25 177°; C1-Si2-C8-N9 37°; C11-C12-C13-C14 90°; hydrogen bond O15-H···O7 2.02 Å | 0.00
2: C1-Si2-C4-C5 166°; Si2-C4-C5-N6 106°; C5-N6-O7-H25 177°; C1-Si2-C8-N9 125°; C11-C12-C13-C14 -82°; hydrogen bond N9-H···O7 1.93 Å | 1.08
3: C1-Si2-C4-C5 48°; Si2-C4-C5-N6 106°; C5-N6-O7-H25 177°; C1-Si2-C8-N9 -114°; C11-C12-C13-C14 -78°; hydrogen bond N9-H···O7 1.94 Å | 1.95
4: C1-Si2-C4-C5 -58°; Si2-C4-C5-N6 -90°; C5-N6-O7-H25 -177°; C1-Si2-C8-N9 123°; C11-C12-C13-C14 -71° | 3.37
5: C1-Si2-C4-C5 -60°; Si2-C4-C5-N6 91°; C5-N6-O7-H25 177°; C1-Si2-C8-N9 -165°; C11-C12-C13-C14 -92° | 4.13

**C[Si](C)(C/C=N/O)c1ccccc1N**

1: C1-Si2-C4-C5 130°; Si2-C4-C5-N6 102°; C5-N6-O7-H24 -177°; C1-Si2-C8-C9 -5°; C12-C13-N14-H29 16°; hydrogen bond N14-H···N6 2.22 Å | 0.00
2: C1-Si2-C4-C5 -172°; Si2-C4-C5-N6 -104°; C5-N6-O7-H24 178°; C1-Si2-C8-C9 -120°; C12-C13-N14-H29 16° | 0.59
3: C1-Si2-C4-C5 178°; Si2-C4-C5-N6 -99°; C5-N6-O7-H24 177°; C1-Si2-C8-C9 12°; C12-C13-N14-H29 -19° | 0.69
4: C1-Si2-C4-C5 68°; Si2-C4-C5-N6 -101°; C5-N6-O7-H24 178°; C1-Si2-C8-C9 6°; C12-C13-N14-H29 -143° | 0.87
5: C1-Si2-C4-C5 1°; Si2-C4-C5-N6 -88°; C5-N6-O7-H24 176°; C1-Si2-C8-C9 -107°; C12-C13-N14-H29 22°; hydrogen bond N14-H···N6 2.29 Å | 1.13

**C[Si](C)(C/C=N\O)c1ccccc1N**

1: C1-Si2-C4-C5 33°; Si2-C4-C5-N6 -84°; C5-N6-O7-H24 -178°; C1-Si2-C8-C9 -113°; C12-C13-N14-H29 161°; hydrogen bond N14-H···O7 2.29 Å | 0.00
2: C1-Si2-C4-C5 -65°; Si2-C4-C5-N6 -98°; C5-N6-O7-H24 179°; C1-Si2-C8-C9 -7°; C12-C13-N14-H29 2°; hydrogen bond N14-H···O7 2.14 Å | 0.07
3: C1-Si2-C4-C5 -171°; Si2-C4-C5-N6 -90°; C5-N6-O7-H24 -177°; C1-Si2-C8-C9 12°; C12-C13-N14-H29 18° | 0.64
4: C1-Si2-C4-C5 61°; Si2-C4-C5-N6 -93°; C5-N6-O7-H24 -178°; C1-Si2-C8-C9 -8°; C12-C13-N14-H29 143° | 0.74
5: C1-Si2-C4-C5 167°; Si2-C4-C5-N6 -90°; C5-N6-O7-H24 -177°; C1-Si2-C8-C9 8°; C12-C13-N14-H29 -151° | 0.93